## Computed reaction enthalpies from bond strengths (isolated molecules, 298.15 K, bond dissociation enthalpies in kJ/mol, machine-learned potential, ±2 kJ/mol)

COc1ccnc(C(C)C)c1 + hydrogen chloride, Cl -> chloromethane, CCl + CC(C)c1cc(O)ccn1
Broken: C-O in COc1ccnc(C(C)C)c1 299, Cl-H in hydrogen chloride, Cl 431
Formed: C-Cl in chloromethane, CCl 350, O-H in CC(C)c1cc(O)ccn1 393
ΔH = 730 - 743 = -13 kJ/mol

C=CCC=CC(C)=O + hydrogen chloride, Cl -> CC(=O)C=CCCl + ethylene, C=C
Broken: C-C in C=CCC=CC(C)=O 348, Cl-H in hydrogen chloride, Cl 431
Formed: C-Cl in CC(=O)C=CCCl 276, C-H in ethylene, C=C 462
ΔH = 779 - 738 = 41 kJ/mol